Calculated bonds broken and formed (isolated molecules, 298.15 K, bond dissociation enthalpies in kJ/mol, ±3 kJ/mol):

C=C(C)C(N)Cc1ccc(C(F)(F)F)cc1 + C → C=C(C)C(N)CC + FC(F)(F)c1ccccc1; broken C-C in C=C(C)C(N)Cc1ccc(C(F)(F)F)cc1 438.8, C-H in C 438.0; formed C-C in C=C(C)C(N)CC 377.5, C-H in FC(F)(F)c1ccccc1 473.1; ΔH 876.8 - 850.6 = 26.2 kJ/mol